Geometry (computed, gas phase, Å, at the energy minimum)

Cn1cc(CC(=O)N[C@@H]2CC[C@@H]3NCCCN[C@@H]3C2)nc1C#N, C16H24N6O:

47
C16H24N6O
C -0.0448 -4.1797 4.1531
N -0.2893 -2.7631 3.9578
C 0.5722 -1.7385 4.2377
C -0.0668 -0.5783 3.8713
C 0.4390 0.8222 3.9414
C 0.7191 1.4606 2.5813
O 1.7357 2.1089 2.3855
N -0.2456 1.2854 1.6550
C -0.0977 1.7660 0.2929
C -1.4628 1.8390 -0.3729
C -1.3264 2.3141 -1.8150
C -0.3887 1.4369 -2.6431
N -0.9959 0.1229 -2.8238
C -0.2419 -0.8249 -3.6557
C 0.6599 -0.1959 -4.7161
C 1.8586 0.5811 -4.1159
N 1.8923 0.4719 -2.6639
C 0.9730 1.3559 -1.9497
C 0.8368 0.8707 -0.5140
N -1.3059 -0.8725 3.3669
C -1.4020 -2.1871 3.4312
C -2.5238 -2.9591 3.0167
N -3.4122 -3.6289 2.6945
H 0.7274 -4.5245 3.4700
H 0.2656 -4.3594 5.1786
H -0.9641 -4.7233 3.9571
H 1.5430 -1.9164 4.6643
H 1.3707 0.8643 4.4990
H -0.2936 1.4455 4.4570
H -1.0067 0.6598 1.8752
H 0.3372 2.7667 0.3546
H -1.9168 0.8453 -0.3602
H -2.1130 2.5127 0.1872
H -0.9436 3.3379 -1.8265
H -2.3071 2.3413 -2.2955
H -0.2346 1.9447 -3.6059
H -1.9085 0.2644 -3.2360
H -0.9678 -1.4755 -4.1443
H 0.3718 -1.4490 -3.0091
H 0.0699 0.4592 -5.3601
H 1.0320 -1.0021 -5.3503
H 2.7897 0.1556 -4.4871
H 1.8308 1.6251 -4.4557
H 2.8304 0.6269 -2.3231
H 1.3505 2.3922 -1.9398
H 0.4373 -0.1453 -0.5303
H 1.8169 0.8468 -0.0344

Rotational constants (GHz): 0.379, 0.134, 0.119

Cn1cc(CC(=O)N[C@@H]2CC[C@@H]3NCCCN[C@H]3C2)nc1C#N, C16H24N6O:

47
C16H24N6O
C -4.4827 -0.4984 1.3892
N -3.1499 -0.9821 1.6976
C -2.4549 -0.7795 2.8581
C -1.2282 -1.3768 2.6902
C -0.0600 -1.3945 3.6183
C 1.0689 -0.4756 3.1474
O 1.5717 0.3553 3.8853
N 1.4545 -0.6795 1.8685
C 2.3124 0.2630 1.1614
C 1.6397 1.6451 1.0445
C 2.0744 2.3514 -0.2315
C 1.6350 1.5787 -1.4845
N 0.3702 2.1132 -1.9756
C -0.0831 1.5298 -3.2414
C -0.6999 0.1488 -3.0417
C 0.2871 -1.0194 -3.0425
N 1.5786 -0.6786 -2.4431
C 1.5041 0.0732 -1.1957
C 2.6090 -0.3181 -0.2255
N -1.1568 -1.9406 1.4435
C -2.3211 -1.6809 0.8784
C -2.7031 -2.0663 -0.4375
N -3.0416 -2.3566 -1.5066
H -4.4723 0.5831 1.2785
H -4.8123 -0.9504 0.4582
H -5.1662 -0.7797 2.1852
H -2.8801 -0.2386 3.6842
H 0.3269 -2.4114 3.6964
H -0.3480 -1.0569 4.6098
H 0.8658 -1.2832 1.3118
H 3.2358 0.3585 1.7327
H 0.5564 1.5054 1.0189
H 1.8641 2.2354 1.9303
H 1.6593 3.3605 -0.2630
H 3.1609 2.4630 -0.2336
H 2.4193 1.6517 -2.2521
H 0.4826 3.1106 -2.1065
H 0.7258 1.4736 -3.9829
H -0.8484 2.1983 -3.6356
H -1.4306 -0.0424 -3.8290
H -1.2585 0.1759 -2.1053
H -0.1968 -1.8660 -2.5395
H 0.4841 -1.3262 -4.0710
H 2.1070 -1.5281 -2.2999
H 0.5388 -0.0954 -0.6975
H 3.5651 0.0550 -0.5979
H 2.6971 -1.4043 -0.1491

Rotational constants (GHz): 0.302, 0.236, 0.160

Cn1cc(CC(=O)N[C@@H]2CC[C@H]3NCCCN[C@@H]3C2)nc1C#N, C16H24N6O:

47
C16H24N6O
C -5.9575 2.8840 -2.4418
N -4.6197 2.5834 -2.9135
C -3.7918 1.6046 -2.4410
C -2.6370 1.6901 -3.1839
C -1.3982 0.8574 -3.1029
C -1.0917 0.4262 -1.6831
O -1.9200 -0.1489 -0.9915
N 0.1523 0.7145 -1.2388
C 0.6115 0.3121 0.0793
C 1.7571 1.2067 0.5251
C 2.2926 0.7724 1.8846
C 2.7059 -0.6947 1.8916
N 3.3296 -1.0174 3.1660
C 4.0573 -2.2804 3.1987
C 3.2451 -3.5476 3.4817
C 1.8625 -3.5627 2.8363
N 1.8459 -2.9833 1.4945
C 1.5115 -1.5642 1.4844
C 1.0269 -1.1553 0.1011
N -2.7376 2.6967 -4.1022
C -3.9394 3.2094 -3.9123
C -4.5003 4.2995 -4.6350
N -4.9995 5.1828 -5.1943
H -6.6207 2.0454 -2.6386
H -6.3243 3.7611 -2.9668
H -5.9345 3.0887 -1.3748
H -4.0662 0.9481 -1.6361
H -1.5223 -0.0560 -3.6890
H -0.5790 1.4217 -3.5455
H 0.7987 1.1656 -1.8614
H -0.2365 0.4401 0.7553
H 2.5637 1.1441 -0.2140
H 1.4243 2.2453 0.5555
H 1.5231 0.9295 2.6480
H 3.1518 1.3777 2.1701
H 3.4796 -0.8419 1.1299
H 2.6620 -0.9497 3.9245
H 4.5445 -2.3796 2.2294
H 4.8518 -2.2038 3.9436
H 3.1175 -3.6751 4.5598
H 3.8261 -4.4030 3.1308
H 1.5159 -4.5943 2.7733
H 1.1515 -3.0329 3.4852
H 1.1619 -3.4717 0.9331
H 0.7005 -1.3595 2.2079
H 0.1746 -1.7683 -0.1998
H 1.8307 -1.3170 -0.6236

Rotational constants (GHz): 0.897, 0.076, 0.074

Cn1cc(CC(=O)N[C@@H]2CC[C@H]3NCCCN[C@H]3C2)nc1C#N, C16H24N6O:

47
C16H24N6O
C 4.1590 2.8453 -2.6596
N 3.1331 2.8124 -1.6342
C 2.1315 3.7259 -1.4495
C 1.3966 3.2916 -0.3723
C 0.1826 3.9078 0.2336
C -1.1068 3.0892 0.1445
O -2.1919 3.6481 0.1369
N -0.9443 1.7516 0.1045
C -2.0651 0.8260 0.0801
C -2.4672 0.3991 1.4909
C -1.3539 -0.4173 2.1363
C -0.9651 -1.6533 1.3248
N -2.0161 -2.6714 1.3340
C -1.4695 -4.0218 1.4525
C -0.8364 -4.5223 0.1635
C 0.2002 -3.5904 -0.4669
N -0.3657 -2.3708 -1.0326
C -0.6065 -1.2574 -0.1194
C -1.7038 -0.4009 -0.7444
N 1.9307 2.1235 0.1075
C 2.9630 1.8671 -0.6739
C 3.8267 0.7413 -0.5581
N 4.5526 -0.1592 -0.4973
H 4.7367 3.7619 -2.5757
H 3.7015 2.7876 -3.6438
H 4.8176 1.9931 -2.5212
H 2.0289 4.5870 -2.0854
H -0.0319 4.8664 -0.2324
H 0.3582 4.0946 1.2950
H -0.0047 1.3946 0.1856
H -2.8900 1.3628 -0.3855
H -2.6911 1.2837 2.0877
H -3.3826 -0.1936 1.4234
H -0.4673 0.2124 2.2463
H -1.6359 -0.7258 3.1458
H -0.0613 -2.0679 1.7920
H -2.6279 -2.5052 2.1223
H -2.2827 -4.6930 1.7306
H -0.7168 -4.0694 2.2546
H -0.3733 -5.4921 0.3653
H -1.6226 -4.6928 -0.5774
H 0.9766 -3.3201 0.2518
H 0.7033 -4.1314 -1.2704
H -1.2448 -2.6092 -1.4740
H 0.3234 -0.6759 -0.0565
H -1.3992 -0.1072 -1.7500
H -2.5980 -1.0245 -0.8291

Rotational constants (GHz): 0.354, 0.173, 0.128

C#C[C@@H]1C[C@@H](NC(C)=O)CO1, C8H11NO2:

22
C8H11NO2
C -0.6495 0.1451 4.2898
C -0.4804 0.4016 3.1243
C -0.2838 0.6891 1.7003
C -0.8394 -0.4399 0.7948
C 0.3660 -0.8166 -0.0740
N 0.4576 -0.0050 -1.2710
C -0.3353 -0.2563 -2.3458
C -0.2080 0.7092 -3.4974
O -1.0819 -1.2196 -2.3834
C 1.5077 -0.4581 0.8555
O 1.1124 0.7994 1.3912
H -0.7935 -0.0695 5.3194
H -0.7280 1.6553 1.4682
H -1.1498 -1.2891 1.3991
H -1.6827 -0.1187 0.1908
H 0.3435 -1.8628 -0.3672
H 0.9397 0.8745 -1.2076
H -1.2041 1.0253 -3.7958
H 0.3972 1.5810 -3.2586
H 0.2416 0.1847 -4.3381
H 2.4644 -0.3241 0.3574
H 1.6062 -1.2056 1.6481

Rotational constants (GHz): 2.874, 0.565, 0.536

C#C[C@@H]1C[C@H](NC(C)=O)CO1, C8H11NO2:

22
C8H11NO2
C 2.5024 1.6117 -0.9953
C 1.9636 1.4009 0.0628
C 1.3049 1.1045 1.3435
C 1.0759 -0.4025 1.5446
C -0.3371 -0.5914 1.0092
N -0.3272 -0.6897 -0.4372
C -1.4498 -1.0714 -1.1039
C -1.3751 -0.9872 -2.6078
O -2.4482 -1.4579 -0.5200
C -0.9929 0.6917 1.4962
O 0.0104 1.7058 1.3750
H 2.9808 1.8232 -1.9194
H 1.9066 1.5277 2.1487
H 1.8186 -1.0138 1.0390
H 1.0901 -0.6319 2.6084
H -0.8359 -1.4720 1.4050
H 0.4046 -0.2220 -0.9456
H -2.0063 -0.1647 -2.9391
H -0.3625 -0.8279 -2.9717
H -1.7746 -1.9060 -3.0278
H -1.2983 0.5937 2.5414
H -1.8500 0.9793 0.8940

Rotational constants (GHz): 1.721, 0.828, 0.654